# Proton affinities of CC(C)CCCCCN, computed (gas phase, 298.15 K, from a machine-learned potential, ±2 kJ/mol)

| ion formed | atom | proton affinity (kJ/mol) |
| --- | --- | --- |
| CC(C)CCCCC[NH3+] | N | 926.2 |